## Tautomeric equilibria (calculated, isolated molecules, 298.15 K, ±0.018 to 0.04 eV)

tautomer A,tautomer B,ΔH (A to B) (eV),ΔG (A to B) (eV),B at equilibrium (%)
CC(CCC(=O)O)C(F)(F)F,CC(CC=C(O)O)C(F)(F)F,1.072,1.037,<1
CC(=O)C(=O)C[Si](C)(C)C,CC(=O)C(O)=C[Si](C)(C)C,0.183,0.197,<1
CC(=O)C(=O)C[Si](C)(C)C,C=C(O)C(=O)C[Si](C)(C)C,0.219,0.263,<1
CC(=O)C(=O)C[Si](C)(C)C,C=C(O)C(O)=C[Si](C)(C)C,0.903,0.916,<1
O=C(Nc1cc(C(F)F)co1)NC1CSCC2CCCC21,OC(=Nc1cc(C(F)F)co1)NC1CSCC2CCCC21,0.467,0.500,<1
O=C(Nc1cc(C(F)F)co1)NC1CSCC2CCCC21,OC(=NC1CSCC2CCCC21)Nc1cc(C(F)F)co1,0.894,0.929,<1
O=C(Nc1cc(C(F)F)co1)NC1CSCC2CCCC21,OC(=NC1CSCC2CCCC21)N=C1CC(C(F)F)=CO1,0.908,0.935,<1
O=C(Nc1cc(C(F)F)co1)NC1CSCC2CCCC21,O=C(N=C1CC(C(F)F)=CO1)NC1CSCC2CCCC21,0.296,0.334,<1
COCOC(=O)COC,COC=C(O)OCOC,0.985,0.989,<1